**Calculated proton affinities of C=CCC=CC(=O)CS (gas phase, 298.15 K, machine-learned potential, ±0.02 eV)**

ion formed: atom | proton affinity (eV)
C=CCC=CC(=[OH+])CS: O | 8.805